# Conformers, computed (gas phase, atoms numbered as in the SMILES, hydrogens last, from a machine-learned potential, ±0.1 kcal/mol)

## C[S@](=O)c1cc([C@H]2CO2)[nH]n1

conformer: shape | relative energy (kcal/mol)
- 1: C1-S2-C4-C5 118°; C5-C6-C7-C8 119° | 0.00
- 2: C1-S2-C4-C5 131°; C5-C6-C7-C8 -46° | 2.53

19
C[S@](=O)c1cc([C@H]2CO2)[nH]n1 conformer 1, 0.00 kcal/mol
C 2.304 2.433 1.318
S 2.690 0.721 0.931
O 3.403 0.710 -0.367
C 1.018 0.243 0.556
C 0.576 -0.222 -0.696
C -0.754 -0.518 -0.479
C -1.811 -1.069 -1.344
C -2.474 -2.333 -1.007
O -3.112 -1.077 -0.751
N -1.009 -0.230 0.817
N 0.062 0.241 1.477
H 1.896 2.898 0.424
H 1.587 2.446 2.136
H 3.236 2.911 1.611
H 1.156 -0.317 -1.595
H -1.784 -0.763 -2.382
H -2.151 -2.868 -0.124
H -2.928 -2.919 -1.794
H -1.905 -0.286 1.269

19
C[S@](=O)c1cc([C@H]2CO2)[nH]n1 conformer 2, 2.53 kcal/mol
C 1.160 1.691 -2.865
S 2.179 1.093 -1.513
O 2.691 -0.245 -1.886
C 0.831 0.792 -0.389
C 0.643 -0.401 0.330
C -0.456 -0.139 1.119
C -1.185 -0.978 2.084
C -1.564 -2.356 1.754
O -0.457 -2.081 2.612
N -0.831 1.134 0.845
N -0.058 1.729 -0.080
H 0.508 0.880 -3.184
H 0.585 2.543 -2.507
H 1.835 1.983 -3.664
H 1.228 -1.300 0.278
H -1.785 -0.444 2.814
H -1.299 -2.742 0.778
H -2.421 -2.803 2.241
H -1.602 1.645 1.235

## C[S@](=O)c1cc([C@@H]2CO2)[nH]n1

- 1: C1-S2-C4-C5 122°; C5-C6-C7-C8 -118° | 0.00
- 2: C1-S2-C4-C5 116°; C5-C6-C7-C8 36° | 2.37

19
C[S@](=O)c1cc([C@@H]2CO2)[nH]n1 conformer 1, 0.00 kcal/mol
C -3.335 -0.348 0.936
S -2.202 0.645 1.915
O -2.402 2.062 1.532
C -0.730 0.128 1.060
C 0.170 0.995 0.417
C 1.160 0.152 -0.042
C 2.386 0.383 -0.825
C 2.564 -0.233 -2.144
O 3.210 -0.774 -0.987
N 0.813 -1.097 0.339
N -0.340 -1.141 1.027
H -3.042 -1.392 1.033
H -3.274 -0.015 -0.097
H -4.332 -0.185 1.338
H 0.079 2.061 0.308
H 2.922 1.298 -0.609
H 3.229 0.231 -2.860
H 1.763 -0.840 -2.545
H 1.360 -1.929 0.204

19
C[S@](=O)c1cc([C@@H]2CO2)[nH]n1 conformer 2, 2.37 kcal/mol
C -2.136 2.175 -1.795
S -2.191 1.830 -0.032
O -1.409 2.885 0.652
C -1.116 0.413 -0.100
C 0.145 0.327 0.512
C 0.566 -0.953 0.217
C 1.795 -1.685 0.561
C 2.449 -1.500 1.859
O 2.979 -0.899 0.677
N -0.423 -1.521 -0.515
N -1.472 -0.707 -0.718
H -2.524 1.306 -2.324
H -1.104 2.377 -2.071
H -2.762 3.046 -1.968
H 0.659 1.097 1.058
H 1.934 -2.631 0.048
H 3.045 -2.302 2.273
H 2.007 -0.808 2.563
H -0.447 -2.450 -0.897

## C[S@](=O)c1cc([C@H]2CO2)n[nH]1

- 1: C1-S2-C4-C5 -72°; C5-C6-C7-C8 -44° | 0.00
- 2: C1-S2-C4-C5 30°; C5-C6-C7-C8 -47° | 3.69
- 3: C1-S2-C4-C5 96°; C5-C6-C7-C8 -40° | 3.89

19
C[S@](=O)c1cc([C@H]2CO2)n[nH]1 conformer 1, 0.00 kcal/mol
C -0.069 2.685 1.899
S -1.359 1.437 1.977
O -1.283 0.819 3.324
C -0.559 0.263 0.916
C -0.297 0.179 -0.434
C 0.359 -1.062 -0.569
C 0.866 -1.686 -1.803
C 0.064 -1.694 -3.028
O 1.153 -0.783 -2.874
N 0.483 -1.690 0.599
N -0.088 -0.863 1.486
H 0.031 3.022 0.869
H 0.858 2.244 2.260
H -0.385 3.504 2.540
H -0.515 0.897 -1.204
H 1.595 -2.472 -1.655
H 0.219 -2.475 -3.761
H -0.919 -1.239 -3.007
H -0.151 -1.086 2.466

19
C[S@](=O)c1cc([C@H]2CO2)n[nH]1 conformer 2, 3.69 kcal/mol
C -3.003 -0.655 -0.482
S -2.009 -0.607 -1.975
O -1.850 -2.003 -2.429
C -0.509 -0.087 -1.179
C 0.046 -0.272 0.072
C 1.320 0.319 -0.023
C 2.348 0.423 1.027
C 2.006 0.880 2.377
O 2.215 -0.505 2.104
N 1.544 0.823 -1.235
N 0.420 0.573 -1.914
H -3.060 0.340 -0.046
H -3.987 -0.996 -0.792
H -2.563 -1.370 0.209
H -0.376 -0.780 0.920
H 3.358 0.574 0.669
H 0.980 1.154 2.587
H 2.766 1.347 2.989
H 0.354 0.839 -2.880

19
C[S@](=O)c1cc([C@H]2CO2)n[nH]1 conformer 3, 3.89 kcal/mol
C 1.026 2.558 -1.738
S 0.495 1.050 -2.562
O -0.921 1.248 -2.927
C 0.499 0.030 -1.109
C -0.542 -0.296 -0.275
C 0.037 -1.177 0.664
C -0.610 -1.842 1.807
C -1.595 -1.139 2.633
O -2.009 -2.099 1.663
N 1.328 -1.387 0.420
N 1.590 -0.640 -0.666
H 2.010 2.402 -1.299
H 1.069 3.332 -2.501
H 0.290 2.805 -0.976
H -1.565 0.024 -0.364
H -0.038 -2.647 2.250
H -1.837 -0.112 2.391
H -1.734 -1.437 3.664
H 2.507 -0.672 -1.074

## C[S@](=O)c1cc([C@@H]2CO2)n[nH]1

- 1: C1-S2-C4-C5 -74°; C5-C6-C7-C8 47° | 0.00
- 2: C1-S2-C4-C5 56°; C5-C6-C7-C8 43° | 3.02

19
C[S@](=O)c1cc([C@@H]2CO2)n[nH]1 conformer 1, 0.00 kcal/mol
C -3.012 0.983 0.467
S -1.687 1.911 1.250
O -1.646 3.240 0.592
C -0.347 1.020 0.504
C 0.222 -0.225 0.669
C 1.313 -0.211 -0.226
C 2.284 -1.288 -0.487
C 1.845 -2.667 -0.713
O 2.400 -2.273 0.542
N 1.413 0.950 -0.873
N 0.387 1.678 -0.414
H -3.945 1.429 0.801
H -2.903 1.072 -0.611
H -2.950 -0.055 0.787
H -0.069 -1.012 1.341
H 3.220 -0.964 -0.923
H 0.784 -2.885 -0.695
H 2.465 -3.332 -1.301
H 0.226 2.627 -0.711

19
C[S@](=O)c1cc([C@@H]2CO2)n[nH]1 conformer 2, 3.02 kcal/mol
C -2.289 1.109 2.002
S -1.579 -0.514 2.291
O -0.573 -0.351 3.359
C -0.742 -0.633 0.732
C 0.188 0.157 0.090
C 0.493 -0.556 -1.084
C 1.445 -0.189 -2.146
C 2.763 0.358 -1.814
O 1.713 1.209 -2.276
N -0.196 -1.695 -1.168
N -0.929 -1.724 -0.049
H -2.843 1.365 2.901
H -1.481 1.819 1.840
H -2.951 1.065 1.140
H 0.587 1.101 0.413
H 1.323 -0.724 -3.079
H 3.025 0.481 -0.771
H 3.584 0.224 -2.506
H -1.540 -2.501 0.127

## C[S@](=O)c1cc(C=O)n[nH]1

- 1: C1-S2-C4-C5 -71°; C5-C6-C7-O8 1° | 0.00
- 2: C1-S2-C4-C5 -72°; C5-C6-C7-O8 180° | 4.05
- 3: C1-S2-C4-C5 82°; C5-C6-C7-O8 -177° | 7.38

16
C[S@](=O)c1cc(C=O)n[nH]1 conformer 1, 0.00 kcal/mol
C 1.254 2.074 -1.232
S 1.486 1.600 0.485
O 2.817 0.953 0.584
C 0.352 0.234 0.463
C -1.014 0.082 0.402
C -1.193 -1.316 0.477
C -2.447 -2.078 0.453
O -3.534 -1.557 0.349
N -0.030 -1.967 0.587
N 0.888 -1.004 0.576
H 1.925 2.910 -1.418
H 0.219 2.378 -1.375
H 1.507 1.225 -1.862
H -1.776 0.835 0.320
H -2.327 -3.169 0.536
H 1.874 -1.198 0.656

16
C[S@](=O)c1cc(C=O)n[nH]1 conformer 2, 4.05 kcal/mol
C -0.868 0.998 2.380
S -0.296 -0.682 2.104
O 1.041 -0.796 2.736
C 0.066 -0.490 0.378
C -0.662 -0.357 -0.784
C 0.322 -0.311 -1.796
C 0.072 -0.170 -3.241
O 0.927 -0.133 -4.091
N 1.557 -0.421 -1.294
N 1.368 -0.528 0.018
H -1.113 1.074 3.437
H -1.755 1.171 1.772
H -0.068 1.686 2.116
H -1.731 -0.304 -0.894
H -0.999 -0.099 -3.503
H 2.138 -0.638 0.660

16
C[S@](=O)c1cc(C=O)n[nH]1 conformer 3, 7.38 kcal/mol
C -0.125 1.680 -2.124
S -0.143 2.202 -0.405
O 1.212 2.702 -0.105
C -0.256 0.568 0.281
C 0.712 -0.379 0.519
C 0.009 -1.448 1.114
C 0.588 -2.728 1.562
O -0.043 -3.645 2.026
N -1.294 -1.178 1.243
N -1.424 0.047 0.738
H 0.735 1.033 -2.274
H -1.054 1.160 -2.352
H -0.037 2.583 -2.723
H 1.764 -0.295 0.312
H 1.683 -2.792 1.436
H -2.326 0.490 0.752

## C[S@](=O)c1cc(CO)n[nH]1

- 1: C1-S2-C4-C5 -73°; C5-C6-C7-O8 163°; C6-C7-O8-H17 23°; hydrogen bond O8-H···N9 2.14 Å | 0.00
- 2: C1-S2-C4-C5 -73°; C5-C6-C7-O8 34°; C6-C7-O8-H17 -173° | 0.81
- 3: C1-S2-C4-C5 -72°; C5-C6-C7-O8 11°; C6-C7-O8-H17 -177° | 0.88
- 4: C1-S2-C4-C5 71°; C5-C6-C7-O8 -166°; C6-C7-O8-H17 -23°; hydrogen bond O8-H···N9 2.14 Å | 3.27
- 5: C1-S2-C4-C5 53°; C5-C6-C7-O8 -39°; C6-C7-O8-H17 172° | 4.03

18
C[S@](=O)c1cc(CO)n[nH]1 conformer 1, 0.00 kcal/mol
C 0.216 2.791 -1.319
S -1.366 2.012 -0.969
O -1.946 2.721 0.199
C -0.699 0.520 -0.280
C -0.059 -0.596 -0.778
C 0.163 -1.396 0.363
C 0.792 -2.751 0.468
O 1.180 -3.054 1.789
N -0.314 -0.819 1.462
N -0.833 0.345 1.047
H 0.771 2.874 -0.388
H 0.752 2.183 -2.046
H -0.003 3.773 -1.731
H 0.208 -0.802 -1.799
H 0.085 -3.501 0.099
H 1.678 -2.796 -0.165
H 0.649 -2.502 2.372
H -1.275 0.995 1.677

18
C[S@](=O)c1cc(CO)n[nH]1 conformer 2, 0.81 kcal/mol
C 2.467 -1.689 0.654
S 1.175 -2.327 -0.419
O 1.750 -2.408 -1.785
C 0.194 -0.852 -0.445
C -0.626 -0.204 0.454
C -1.100 0.909 -0.269
C -2.053 1.957 0.193
O -1.828 2.168 1.581
N -0.617 0.939 -1.509
N 0.163 -0.148 -1.593
H 3.198 -2.484 0.775
H 2.026 -1.425 1.614
H 2.912 -0.820 0.175
H -0.844 -0.470 1.472
H -3.080 1.622 0.021
H -1.886 2.865 -0.389
H -2.508 2.759 1.905
H 0.658 -0.391 -2.436

18
C[S@](=O)c1cc(CO)n[nH]1 conformer 3, 0.88 kcal/mol
C -2.664 -1.361 0.733
S -2.612 0.288 0.022
O -3.185 0.190 -1.344
C -0.862 0.339 -0.244
C 0.254 0.453 0.561
C 1.322 0.482 -0.356
C 2.777 0.619 -0.054
O 2.941 0.452 1.345
N 0.901 0.400 -1.617
N -0.433 0.316 -1.520
H -2.253 -2.062 0.011
H -2.084 -1.360 1.654
H -3.708 -1.582 0.940
H 0.309 0.508 1.632
H 3.336 -0.133 -0.615
H 3.123 1.606 -0.372
H 3.866 0.588 1.555
H -1.028 0.258 -2.330

18
C[S@](=O)c1cc(CO)n[nH]1 conformer 4, 3.27 kcal/mol
C -0.316 -1.958 2.366
S -1.546 -0.702 2.000
O -2.701 -1.404 1.408
C -0.639 0.068 0.683
C -0.333 -0.347 -0.595
C 0.366 0.740 -1.155
C 0.926 0.901 -2.535
O 1.822 1.984 -2.624
N 0.477 1.746 -0.291
N -0.146 1.320 0.817
H -0.720 -2.563 3.174
H 0.609 -1.475 2.674
H -0.165 -2.562 1.474
H -0.597 -1.285 -1.049
H 0.098 1.030 -3.239
H 1.461 -0.004 -2.822
H 1.613 2.587 -1.904
H -0.209 1.923 1.618